## Geometry (computed, gas phase, Å, at the energy minimum)

### CC[C@H](C(F)F)N(c1ncncn1)c1snc(C(F)(F)F)c1C#N, C12H9F5N6S

Rotational constants (GHz): 0.342, 0.164, 0.126

33
CC[C@H](C(F)F)N(c1ncncn1)c1snc(C(F)(F)F)c1C#N C12H9F5N6S
N -2.37 0.25 -1.39
H -0.59 0.10 -3.08
C 0.36 0.24 -1.08
C -0.04 -0.77 1.15
N 0.39 -1.99 3.28
N -4.53 -0.47 -0.74
H 0.51 2.14 -0.13
F -0.32 -1.70 -2.27
C -3.95 -1.03 0.32
F 2.61 -2.06 4.74
F 1.31 -0.49 -3.08
C 1.23 -0.53 1.68
S -0.87 -1.82 2.25
C 2.22 0.37 1.20
H -4.09 0.62 -2.43
H -0.63 2.10 -1.47
C -3.68 0.15 -1.55
N -2.65 -1.00 0.60
C 2.67 -1.23 3.71
C 0.36 1.77 -1.14
F 2.89 0.00 4.17
N -0.56 -0.27 -0.04
N 3.02 1.12 0.84
H 1.30 2.04 -3.09
C -1.90 -0.34 -0.28
C 1.40 -1.27 2.88
H 1.35 -0.11 -0.80
H -4.59 -1.56 1.02
F 3.72 -1.57 2.96
H 2.43 1.98 -1.74
C 0.11 -0.42 -2.44
C 1.45 2.33 -2.05
H 1.44 3.41 -2.00

### CC(=O)C[SiH2][SiH3], C3H10OSi2

Rotational constants (GHz): 3.447, 1.359, 1.109

16
CC(=O)C[SiH2][SiH3] C3H10OSi2
H 3.11 -0.42 0.01
H 0.37 1.88 -0.94
H -0.40 1.81 0.66
H 2.89 1.25 -0.57
H -2.34 -0.59 2.14
H -0.94 -2.36 1.28
H -0.73 -0.75 -1.89
H -2.41 0.84 -1.28
H -3.19 -2.11 0.49
C 0.05 1.22 -0.14
H 2.13 -0.06 -1.44
Si -1.29 0.04 -0.77
C 2.42 0.28 -0.44
O 1.12 -0.09 1.52
C 1.20 0.43 0.43
Si -1.98 -1.38 0.94

### FC(F)(F)ONC(=S)N[C@H]1CO1, C4H5F3N2O2S

Rotational constants (GHz): 1.185, 0.485, 0.377

17
FC(F)(F)ONC(=S)N[C@H]1CO1 C4H5F3N2O2S
H 1.32 -0.85 2.27
N 1.12 -0.63 1.30
F 2.02 -1.18 -1.16
O -2.36 0.87 -1.38
N -0.63 0.25 0.09
S -0.01 1.47 2.38
H -0.68 2.07 -1.91
C 0.11 0.32 1.20
H -0.50 -0.50 -0.56
F 3.03 -2.24 0.40
C -1.58 2.08 -1.32
C -1.69 1.17 -0.19
H -2.29 1.42 0.68
O 0.85 -1.85 0.61
C 1.88 -2.12 -0.24
H -2.16 3.00 -1.33
F 1.58 -3.26 -0.82